## Isomers, calculated (isolated molecules, 298.15 K, from a machine-learned potential, ±0.3 kcal/mol)

### C13H22N6O4S

isomer: enthalpy above the lowest of these (kcal/mol)
- NCc1c(S(N)(=O)=O)[nH]c(/C=N/O)c1[C@H](O)[C@@H]1NCC[C@@H]2CN[C@@H]21: 0.0
- NCc1c(S(N)(=O)=O)[nH]c(/C=N/O)c1[C@H](O)[C@H]1NCC[C@H]2CN[C@@H]21: 8.1
- NCc1c(S(N)(=O)=O)[nH]c(/C=N/O)c1[C@H](O)[C@@H]1NCC[C@H]2CN[C@@H]21: 7.5
- NCc1c(S(N)(=O)=O)[nH]c(/C=N/O)c1[C@H](O)[C@H]1NCC[C@@H]2CN[C@H]21: 13.0

### C7H11F2NO2S

- C[C@H](C(=O)O)[C@H]1C[C@H](C(F)F)NS1: 0.4
- C[C@H](C(=O)O)[C@@H]1C[C@H](C(F)F)NS1: 0.0
- C[C@H](C(=O)O)[C@H]1C[C@@H](C(F)F)NS1: 0.2
- C[C@H](C(=O)O)[C@@H]1C[C@@H](C(F)F)NS1: 1.5